# Vibrations, calculated (isolated molecules, harmonic)

## N#Cc1coc(C2CC2)n1, C7H6N2O

Harmonic vibrations (cm^-1): 34, 111, 113, 207, 214, 392, 403, 491, 525, 564, 656, 703, 753, 790, 800, 834, 916, 918, 967, 1006, 1067, 1098, 1119, 1126, 1150, 1194, 1214, 1224, 1274, 1314, 1446, 1469, 1514, 1604, 1632, 2297, 3155, 3158, 3212, 3248, 3261, 3308
Zero-point energy: 75.0 kcal/mol
Entropy at 298.15 K (vibrations below 60 cm^-1 counted as 60): 382.4 J/(mol K)
Rotational constants (GHz): 3.441, 0.805, 0.687

## N#Cc1coc(Cc2ccccc2)n1, C11H8N2O

Harmonic vibrations (cm^-1): 22, 25, 56, 139, 143, 207, 272, 311, 356, 410, 469, 484, 548, 558, 579, 627, 661, 709, 711, 741, 804, 805, 841, 861, 906, 937, 978, 991, 1009, 1009, 1019, 1050, 1102, 1157, 1171, 1178, 1201, 1224, 1237, 1288, 1318, 1334, 1357, 1382, 1474, 1491, 1534, 1605, 1626, 1636, 1655, 2296, 3071, 3127, 3174, 3176, 3190, 3199, 3210, 3305
Zero-point energy: 104.3 kcal/mol
Entropy at 298.15 K (vibrations below 60 cm^-1 counted as 60): 443.4 J/(mol K)
Rotational constants (GHz): 1.836, 0.346, 0.323

## N#Cc1coc(F)n1, C4HFN2O

Harmonic vibrations (cm^-1): 143, 155, 319, 442, 481, 539, 580, 656, 726, 756, 786, 989, 1020, 1147, 1235, 1308, 1414, 1609, 1694, 2300, 3316
Zero-point energy: 30.9 kcal/mol
Entropy at 298.15 K (vibrations below 60 cm^-1 counted as 60): 328.6 J/(mol K)
Rotational constants (GHz): 7.301, 1.338, 1.131

## N#Cc1nc(Cc2ccccc2)co1, C11H8N2O

Harmonic vibrations (cm^-1): 25, 32, 56, 130, 139, 227, 261, 297, 335, 410, 463, 478, 547, 564, 628, 635, 635, 708, 715, 720, 789, 794, 838, 861, 934, 945, 980, 989, 1008, 1012, 1020, 1050, 1101, 1137, 1173, 1200, 1203, 1221, 1227, 1256, 1333, 1336, 1363, 1383, 1486, 1489, 1535, 1569, 1626, 1634, 1656, 2299, 3051, 3093, 3172, 3173, 3189, 3198, 3210, 3303
Zero-point energy: 104.1 kcal/mol
Entropy at 298.15 K (vibrations below 60 cm^-1 counted as 60): 444.0 J/(mol K)
Rotational constants (GHz): 2.535, 0.302, 0.299

## N#Cc1nc(Cl)co1, C4HClN2O

Harmonic vibrations (cm^-1): 125, 141, 273, 311, 454, 460, 557, 639, 640, 723, 778, 974, 986, 1146, 1189, 1265, 1335, 1554, 1583, 2302, 3317
Zero-point energy: 29.7 kcal/mol
Entropy at 298.15 K (vibrations below 60 cm^-1 counted as 60): 341.1 J/(mol K)
Rotational constants (GHz): 6.323, 0.951, 0.826

## N#Cc1nc(F)co1, C4HFN2O

Harmonic vibrations (cm^-1): 140, 157, 334, 416, 464, 552, 578, 654, 726, 729, 754, 979, 1034, 1143, 1238, 1344, 1362, 1571, 1659, 2301, 3323
Zero-point energy: 30.7 kcal/mol
Entropy at 298.15 K (vibrations below 60 cm^-1 counted as 60): 329.2 J/(mol K)
Rotational constants (GHz): 7.098, 1.357, 1.139